Computed isomers (gas phase, 298.15 K)

C16H30N4O (±0.04 eV)

{"isomer": "CC(=O)N[C@@H]1C[C@@H]2CCN[C@@H]2[C@@H]1CC[C@H]1CCNCNC1", "relative_enthalpy_ev": 0.000}
{"isomer": "C[C@@]1(NC[C@@H]2[C@@H]3CCC[C@@H]3C[C@H]2NN)CCC[C@H]1C(N)=O", "relative_enthalpy_ev": 0.375}
{"isomer": "C1CN[C@@H]2CCC[C@@]2(NC[C@H]2N[C@@H]3CCN[C@H]3CCO2)C1", "relative_enthalpy_ev": 0.908}

C12H17N3O3 (±0.012 eV)

{"isomer": "O=C(Nc1cnon1)[C@@H]1CCC[C@H]1OCC1CC1", "relative_enthalpy_ev": 0.000}
{"isomer": "O=C(Nc1cnon1)[C@@H]1CCC[C@@H]1OCC1CC1", "relative_enthalpy_ev": 0.011}

C14H13N7 (±0.04 eV)

{"isomer": "C(=N\\c1cnc[nH]1)/N1CNCc2c1cnc1ccncc21", "relative_enthalpy_ev": 0.000}
{"isomer": "CC(C)c1nncnc1/N=C/c1ccnc2nccnc12", "relative_enthalpy_ev": 1.007}
{"isomer": "C=Cn1nc(Cc2ccccc2)cc1/N=N/c1ncn[nH]1", "relative_enthalpy_ev": 2.112}

C7H8O2 (±0.008 eV)

{"isomer": "OC/C=C/c1ccco1", "relative_enthalpy_ev": 0.000}
{"isomer": "OC/C=C\\c1ccco1", "relative_enthalpy_ev": 0.075}